**Geometry (computed, isolated molecules, Å, at the energy minimum)**

33
C11H14N6O2
C 0.7790 2.8367 3.1177
N 0.5534 2.4724 4.3736
C -2.1899 -1.8966 -1.5595
N 1.1847 2.0494 2.1175
C 0.7520 -1.6163 -0.5761
N -1.2592 -0.8661 -1.9819
H -3.2032 -1.6198 -1.8361
C 1.3816 0.7626 2.4050
O -2.4176 -0.6778 -3.9494
N -2.3455 0.1133 -5.1316
H 0.4072 0.2730 -1.6553
H 1.3330 -0.7704 3.9290
H 0.6199 3.8784 2.8746
H 2.5634 -0.8094 1.5778
C 1.1718 0.2703 3.6884
C 1.7862 -0.1148 1.2445
H 2.0485 1.5725 0.3775
C -1.3087 0.8623 -4.8984
H 0.5817 0.8705 5.6688
O 2.2935 0.6561 0.1862
C 0.7570 1.1782 4.6466
N -0.5439 -0.1511 0.2416
H -0.9896 1.5868 -5.6286
C -0.1515 -0.4982 -1.1345
C -1.4032 -0.2728 -3.1761
H -0.5397 0.8402 0.4535
H -2.1323 -1.9665 -0.4771
C 0.5760 -0.9391 0.7972
N -0.6709 0.6777 -3.7056
H 0.2727 -1.5908 1.6203
H 1.7599 -1.6496 -0.9774
H 0.2901 -2.5994 -0.6218
H -1.9563 -2.8618 -2.0104
SMILES: CN(c1ncno1)[C@@H]1C[C@@H]([C@@H](O)c2ccncn2)N1